Computed positions (Å) and forces (kcal/mol/Å, ±0.2), distorted molecules. Atoms in the order of the SMILES, hydrogens last

# C=CBCP(C)C

Energy above the relaxed shape: 42.4 kcal/mol

atom x y z Fx Fy Fz
C1 -0.720 -1.511 -3.061 -18.9 -6.8 -5.9
C2 -0.754 -0.727 -1.984 -21.5 -10.5 -11.1
B3 0.371 0.134 -1.507 52.7 9.4 -58.6
C4 0.236 1.010 -0.310 65.3 92.9 60.1
P5 1.163 0.203 1.137 -24.6 -57.2 -43.3
C6 -0.268 -1.000 1.453 131.8 -74.8 14.6
C7 0.885 1.253 2.491 -102.2 129.0 -52.9
H8 0.162 -1.503 -3.635 23.6 -9.8 -16.5
H9 -1.574 -2.105 -3.426 11.2 9.6 5.8
H10 -1.713 -0.630 -1.544 -19.5 -2.7 20.2
H11 1.446 0.204 -2.276 -35.6 -7.1 33.6
H12 0.966 1.979 -0.326 -35.9 -43.4 -12.9
H13 -0.691 1.419 0.102 -6.1 -13.1 -7.4
H14 -0.226 -1.780 0.665 -5.5 13.3 5.9
H15 0.025 -1.577 2.391 -16.0 17.7 -20.7
H16 -1.162 -0.577 1.526 -85.7 44.0 7.7
H17 -0.295 1.728 2.448 63.9 -38.9 11.3
H18 1.383 2.234 2.437 10.7 -10.8 -6.6
H19 1.106 0.884 3.393 12.6 -40.6 76.7

# CC(C)C[C@@H](O)[C@H](O)c1ccc(N)cc1

Energy above the relaxed shape: 40.1 kcal/mol

atom x y z Fx Fy Fz
C1 -3.690 0.376 0.656 -20.3 60.7 79.3
C2 -2.466 1.362 0.621 -33.4 14.8 46.3
C3 -2.461 2.062 -0.713 39.1 72.7 39.4
C4 -1.167 0.534 0.930 -29.4 22.6 -20.5
C5 0.056 1.403 0.954 -8.7 19.8 -8.7
O6 -0.150 2.408 1.956 -23.9 -21.0 -16.6
C7 1.295 0.665 1.246 -1.4 -103.2 39.2
O8 2.323 1.565 1.410 36.8 13.1 -5.1
C9 1.574 -0.529 0.249 -0.1 78.3 39.9
C10 2.032 -0.166 -0.987 9.5 46.0 -16.3
C11 2.209 -1.129 -1.939 39.5 51.4 -53.5
C12 2.062 -2.444 -1.653 -27.7 -29.5 34.5
N13 2.221 -3.380 -2.621 16.3 -110.3 -6.3
C14 1.544 -2.829 -0.397 14.8 38.9 13.2
C15 1.368 -1.826 0.605 18.5 -30.3 -104.9
H16 -4.670 0.942 0.509 29.8 -13.9 1.2
H17 -3.653 -0.383 -0.051 7.6 -34.3 -28.2
H18 -3.762 -0.029 1.734 1.9 4.1 -40.2
H19 -2.646 2.222 1.475 13.3 -53.4 -43.7
H20 -3.357 2.613 -0.963 -10.5 -3.6 5.7
H21 -2.256 1.391 -1.454 12.9 -40.6 -50.9
H22 -1.639 2.870 -0.715 -23.9 -28.0 -3.3
H23 -1.071 -0.238 0.166 1.1 0.7 -2.6
H24 -1.314 0.024 1.871 3.0 -0.8 9.9
H25 0.264 1.857 -0.035 -13.1 4.0 4.4
H26 0.686 2.820 2.013 30.7 21.4 9.1
H27 1.119 0.100 2.218 2.6 17.2 -12.9
H28 3.148 1.083 1.600 -15.3 8.4 -3.3
H29 2.277 0.935 -1.209 -12.7 -42.6 7.6
H30 2.610 -0.781 -2.938 -13.1 -17.2 24.9
H31 2.413 -4.409 -2.278 -17.1 68.4 -15.4
H32 2.876 -3.226 -3.359 4.5 14.2 -4.9
H33 1.351 -3.865 -0.207 -1.4 -8.2 4.3
H34 0.969 -2.085 1.482 -30.0 -19.9 78.5

# NC(=O)[C@@H](O)/C=C\C(=O)c1ccc(Cl)cc1

Energy above the relaxed shape: 8.9 kcal/mol

atom x y z Fx Fy Fz
N1 3.088 1.376 1.278 18.9 33.8 19.0
C2 3.551 0.156 1.235 35.0 -57.3 8.5
O3 4.613 -0.252 1.741 -27.9 16.1 -13.7
C4 2.665 -0.877 0.477 39.5 -20.0 6.4
O5 3.446 -2.087 0.315 8.1 29.5 22.1
C6 1.440 -1.175 1.253 26.7 -30.6 19.4
C7 0.237 -0.699 1.048 -69.5 9.7 22.2
C8 -0.158 0.330 0.084 53.2 23.3 -34.4
O9 0.688 1.170 -0.321 -28.0 -20.7 19.2
C10 -1.481 0.305 -0.537 -9.4 48.0 -17.7
C11 -1.923 1.459 -1.277 15.0 -23.3 19.3
C12 -3.189 1.459 -1.843 26.0 -0.6 9.3
C13 -4.002 0.355 -1.700 -0.3 -22.5 8.9
Cl14 -5.566 0.369 -2.401 -6.7 0.2 -2.9
C15 -3.577 -0.779 -1.002 -8.9 7.8 -10.8
C16 -2.310 -0.775 -0.442 -13.8 -25.9 13.8
H17 3.654 2.099 1.707 -6.1 -7.1 -3.1
H18 2.256 1.598 0.798 -23.2 6.5 -14.3
H19 2.477 -0.469 -0.500 -8.8 3.8 -9.2
H20 4.269 -1.895 0.858 -25.8 -4.9 -15.9
H21 1.556 -1.932 2.062 2.5 14.7 -17.6
H22 -0.604 -1.049 1.692 20.2 3.8 -12.1
H23 -1.225 2.299 -1.340 -10.6 -6.3 -2.7
H24 -3.519 2.290 -2.400 -9.0 18.6 -11.2
H25 -4.229 -1.640 -0.921 2.0 2.8 0.3
H26 -2.003 -1.648 0.123 0.9 0.6 -3.0

# N#Cc1ccc([C@@H]2CN2c2ccncc2)cc1

Energy above the relaxed shape: 12.7 kcal/mol

atom x y z Fx Fy Fz
N1 -6.539 0.350 1.068 -0.7 0.0 0.3
C2 -5.387 0.390 0.958 0.8 -0.1 -0.6
C3 -3.960 0.442 0.823 -2.7 -1.7 -18.6
C4 -3.378 0.347 -0.443 -14.3 0.9 15.8
C5 -1.998 0.399 -0.572 1.8 -6.2 -60.9
C6 -1.131 0.539 0.429 -67.3 9.2 157.1
C7 0.285 0.643 0.430 36.1 0.1 -22.5
C8 0.935 1.655 -0.459 4.4 0.0 -3.1
N9 0.892 0.254 -0.835 10.1 1.5 -4.0
C10 2.078 -0.496 -0.803 1.2 0.5 -0.3
C11 3.230 -0.055 -1.446 1.2 -0.7 0.1
C12 4.354 -0.872 -1.430 -0.8 0.3 0.0
N13 4.406 -2.064 -0.831 0.1 0.0 -0.3
C14 3.288 -2.473 -0.224 0.1 0.1 0.0
C15 2.112 -1.741 -0.179 -0.5 0.2 0.1
C16 -1.780 0.633 1.816 16.0 -3.6 -57.8
C17 -3.158 0.583 1.956 22.5 1.2 3.3
H18 -4.007 0.228 -1.312 1.1 0.1 0.2
H19 -1.534 0.308 -1.544 -6.7 -1.2 -8.2
H20 0.845 0.385 1.322 -5.3 -0.3 0.9
H21 0.307 2.311 -1.046 -0.2 0.2 0.6
H22 1.887 2.058 -0.138 0.4 -0.1 0.2
H23 3.252 0.901 -1.951 -0.1 0.2 -0.2
H24 5.260 -0.547 -1.923 0.3 0.1 -0.1
H25 3.338 -3.442 0.256 0.0 -0.2 0.2
H26 1.237 -2.130 0.323 0.1 0.1 -0.1
H27 -1.156 0.741 2.694 1.4 -0.3 -2.2
H28 -3.617 0.649 2.932 0.8 0.0 0.3

# CC(=O)N[C@@H]1CC[C@H]1Cc1ccccc1

Energy above the relaxed shape: 141.4 kcal/mol

atom x y z Fx Fy Fz
C1 -0.603 2.831 -1.676 9.1 54.5 -70.3
C2 0.393 2.030 -1.061 91.2 254.8 199.2
O3 1.122 2.524 -0.030 -49.8 -11.8 -72.6
N4 0.559 0.881 -1.260 36.4 -362.6 -132.8
C5 1.616 -0.198 -0.665 -112.5 -30.7 -173.1
C6 2.646 -0.971 -1.492 26.2 28.5 -36.4
C7 2.403 -2.175 -0.507 -0.7 -7.5 -46.7
C8 1.001 -1.461 -0.300 -5.0 -74.9 124.0
C9 0.448 -1.597 1.269 88.1 52.2 -25.0
C10 -0.701 -0.693 1.374 -81.3 -183.4 -37.9
C11 -1.930 -1.477 1.022 -10.4 139.5 27.7
C12 -3.110 -0.623 1.045 78.8 -119.7 -5.1
C13 -3.036 0.615 1.502 -146.1 118.0 -4.4
C14 -1.962 1.280 1.870 83.4 3.0 -10.1
C15 -0.760 0.546 1.734 49.9 125.5 39.4
H16 -1.040 3.506 -0.949 6.0 8.1 -8.0
H17 -1.303 2.139 -1.982 -50.3 -25.5 -20.9
H18 -0.196 3.312 -2.698 -20.1 -14.3 59.1
H19 0.068 0.359 -2.068 15.1 35.2 38.3
H20 1.952 0.345 -0.001 87.4 107.8 162.1
H21 3.638 -0.427 -1.609 -21.9 -24.8 9.3
H22 2.298 -1.179 -2.502 -4.8 -0.5 -0.5
H23 2.448 -3.279 -0.849 -3.7 46.5 4.9
H24 3.222 -2.000 0.180 -16.2 -6.4 28.0
H25 0.181 -1.866 -0.873 4.9 1.6 -19.5
H26 1.295 -1.126 1.895 -21.2 -24.2 -18.0
H27 0.310 -2.644 1.572 -4.6 11.1 -5.8
H28 -1.872 -2.503 0.815 -5.2 -24.3 -8.5
H29 -4.022 -1.056 0.902 -54.6 -23.1 -17.5
H30 -4.072 1.351 1.446 61.6 -56.5 6.4
H31 -1.960 2.336 2.008 1.5 9.2 11.5
H32 0.248 1.044 1.868 -31.1 -5.4 2.9

# C[Si](C)(C)[C@@H](F)CC(N)=O

Energy above the relaxed shape: 139.6 kcal/mol

atom x y z Fx Fy Fz
C1 1.780 0.979 -0.925 -112.9 35.1 -91.6
Si2 0.305 1.041 0.132 -81.6 25.4 -48.2
C3 -1.301 0.660 -0.985 117.1 141.5 -42.9
C4 0.023 2.612 1.145 132.9 -73.9 -12.7
C5 0.309 -0.419 1.193 -4.7 -36.1 75.7
F6 -1.001 -0.540 1.856 29.0 11.2 -10.4
C7 0.587 -1.809 0.535 -6.7 -23.1 130.6
C8 -0.089 -2.315 -0.654 -244.4 2.8 517.8
N9 -1.472 -2.623 -0.186 -6.0 -43.2 -112.7
O10 0.209 -2.192 -1.642 155.2 26.4 -513.2
H11 1.751 0.128 -1.558 2.4 -23.3 -8.2
H12 1.771 1.843 -1.645 -3.5 -12.9 15.2
H13 2.595 1.060 -0.435 134.9 5.4 77.4
H14 -2.177 0.824 -0.577 -102.9 -15.8 53.8
H15 -1.112 0.051 -1.791 -5.7 -43.6 -32.8
H16 -1.488 1.847 -1.681 25.9 -65.9 37.0
H17 -0.759 2.525 1.728 -93.0 -7.5 66.6
H18 0.057 3.469 0.619 -4.0 65.0 -45.1
H19 0.954 2.633 1.797 -23.7 2.9 -8.9
H20 1.094 -0.133 2.112 -40.7 -33.6 -49.1
H21 1.567 -1.720 0.394 100.5 2.0 -29.0
H22 0.585 -2.624 1.400 -11.1 38.3 -37.7
H23 -2.141 -2.798 -1.009 34.4 9.0 41.5
H24 -1.968 -2.305 0.602 8.4 13.8 27.1